Acidities of FC(S)Cl (calculated, gas phase, 298.15 K, ±0.4 kcal/mol)

ion formed: atom; deprotonation enthalpy (kcal/mol)
FC([S-])Cl: S; 331.0